# Geometry, computed (gas phase, Å, at the energy minimum)

29
C11H17P
C 2.4645 3.3782 0.0463
H 0.2198 0.7369 1.8364
C 0.0783 -1.5182 -2.0855
H 2.7910 4.3183 0.4660
H 3.9165 -1.7590 1.4848
C 0.2575 0.7529 0.7453
H -2.2907 -2.5024 -0.8167
H -0.3448 1.6023 0.4121
H 0.0018 -1.4562 -3.1618
C 3.2861 -0.9764 1.1436
H -4.1212 0.0187 0.3747
P -1.9728 -0.8787 1.0078
H 2.3660 3.3183 -1.0298
H 0.5404 -2.4032 -1.6671
H -3.3955 -2.7736 0.5498
C 2.1988 2.3295 0.8212
H 0.3054 -1.3799 0.5229
H -2.8643 1.2296 0.1626
C 1.7088 1.0073 0.2966
H -3.0726 -0.0539 -1.0503
H -0.8150 0.3405 -1.7595
H 1.7350 1.0345 -0.7957
C -0.3715 -0.5384 -1.2999
C 2.5826 -0.0813 0.7456
H -1.7088 -3.2680 0.6774
C -3.1052 0.1772 0.0143
C -2.3760 -2.5087 0.2704
H 2.3108 2.4022 1.8971
C -0.3248 -0.5483 0.1912

Structure: C#C[C@H](C=C)C[C@H](C=C)P(C)C